Relaxed molecules, calculated positions (nm). Atoms in no particular order

atom x y z
C1 -0.0932 0.0871 0.0068
H2 0.0971 -0.1595 0.2592
C3 -0.1489 -0.2092 0.0503
C4 0.0552 -0.0642 0.2265
C5 0.0061 0.1985 0.0146
H6 -0.2281 -0.1871 0.1220
N7 0.0713 0.2540 -0.0797
H8 -0.1378 0.0788 -0.0924
H9 0.1953 -0.0425 -0.0707
H10 -0.1082 -0.3074 0.0749
H11 -0.1945 -0.2160 -0.0486
Si12 -0.0155 -0.0788 0.0543
H13 0.1078 0.2657 -0.2841
H14 0.1348 0.0102 0.2304
H15 0.0280 0.2351 0.1149
H16 -0.0214 -0.0352 0.2986
H17 0.0667 0.1031 -0.2290
H18 0.1713 -0.2134 -0.0346
C19 0.1206 -0.1219 -0.0657
H20 0.0818 -0.1383 -0.1664
H21 -0.0595 0.2260 -0.2438
C22 0.0448 0.2093 -0.2159
H23 -0.1736 0.1055 0.0785

Bonds of each atom but hydrogen, with their lengths:
C1: C5 0.1494, H8 0.1091, Si12 0.1893, H23 0.1093
C3: H6 0.1091, H10 0.1091, H11 0.1091, Si12 0.1866
C4: H2 0.1091, Si12 0.1867, H14 0.1090, H16 0.1091
C5: C1 0.1494, N7 0.1274, H15 0.1090
N7: C5 0.1274, C22 0.1458
Si12: C1 0.1893, C3 0.1866, C4 0.1867, C19 0.1865
C19: H9 0.1091, Si12 0.1865, H18 0.1091, H20 0.1092
C22: N7 0.1458, H13 0.1086, H17 0.1092, H21 0.1093

Double bond: C5=N7

N7=C5 Z: C22 and C1 on the same side

SMILES: C/N=C\C[Si](C)(C)C

Atoms in the order of the SMILES: C22, N7, C5, C1, Si12, C3, C4, C19


atom x y z
C1 0.0932 -0.1957 -0.0260
H2 0.0421 0.0670 0.2100
C3 0.0054 0.2396 -0.1935
F4 -0.1375 0.1547 0.1904
O5 -0.0419 0.2269 -0.0680
H6 0.2364 -0.3544 -0.0100
C7 0.1484 -0.3088 0.0330
C8 0.0049 0.1119 0.0046
C9 -0.0781 -0.1909 0.1423
H10 -0.0298 0.4493 -0.2026
C11 0.0902 -0.3634 0.1471
C12 -0.0049 0.1456 0.1510
H13 0.1100 0.0958 -0.0199
H14 -0.1661 -0.1446 0.1850
H15 0.0425 0.2414 0.1713
C16 -0.0208 -0.1358 0.0279
H17 -0.1800 0.0047 -0.0042
H18 -0.0735 -0.0192 -0.1433
H19 -0.0690 -0.3461 0.2901
C20 -0.0232 -0.3042 0.2015
H21 -0.0124 0.3688 -0.3608
H22 0.1382 -0.1536 -0.1151
O23 0.0839 0.1629 -0.2433
C24 -0.0530 0.3602 -0.2607
H25 -0.1613 0.3507 -0.2645
C26 -0.0766 -0.0109 -0.0348
H27 0.1329 -0.4514 0.1929

Bonds of each atom but hydrogen, with their lengths:
C1: C7 0.1390, C16 0.1396, H22 0.1083
C3: O5 0.1347, O23 0.1205, C24 0.1499
F4: C12 0.1386
O5: C3 0.1347, C8 0.1438
C7: C1 0.1390, H6 0.1080, C11 0.1392
C8: O5 0.1438, C12 0.1505, H13 0.1091, C26 0.1526
C9: H14 0.1082, C16 0.1393, C20 0.1391
C11: C7 0.1392, C20 0.1390, H27 0.1080
C12: H2 0.1089, F4 0.1386, C8 0.1505, H15 0.1088
C16: C1 0.1396, C9 0.1393, C26 0.1505
C20: C9 0.1391, C11 0.1390, H19 0.1082
O23: C3 0.1205
C24: C3 0.1499, H10 0.1089, H21 0.1084, H25 0.1088
C26: C8 0.1526, C16 0.1505, H17 0.1090, H18 0.1089

Double bond: C3=O23
Aromatic bonds: C1:C7, C1:C16, C7:C11, C9:C16, C9:C20, C11:C20

C8 [C@@H]: H13, C12, C26 clockwise seen from O5

SMILES: CC(=O)O[C@@H](CF)Cc1ccccc1

Atoms in the order of the SMILES: C24, C3, O23, O5, C8, C12, F4, C26, C16, C1, C7, C11, C20, C9


atom x y z
O1 -0.0357 -0.0780 0.1946
C2 -0.0336 -0.0232 -0.0399
H3 0.2887 0.0021 -0.1606
O4 0.1342 0.1212 -0.2298
O5 0.1925 0.3260 -0.2514
C6 0.1182 -0.0181 -0.0321
N7 0.2296 0.2244 -0.2070
H8 0.1480 0.0664 0.0309
H9 -0.2824 -0.1386 0.2520
C10 -0.0955 -0.0415 0.0959
O11 -0.2261 -0.0144 0.0953
H12 -0.0738 0.0670 -0.0859
O13 0.1724 -0.1386 0.0177
C14 -0.2923 -0.0350 0.2209
H15 -0.0643 -0.1079 -0.1018
C16 0.1802 0.0001 -0.1692
H17 0.1341 -0.1506 0.1053
H18 -0.2492 0.0294 0.2970
H19 -0.3961 -0.0096 0.2033
H20 0.1509 -0.0811 -0.2354

Bonds of each atom but hydrogen, with their lengths:
O1: C10 0.1210
C2: C6 0.1521, C10 0.1504, H12 0.1089, H15 0.1093
O4: N7 0.1424, C16 0.1430
O5: N7 0.1169
C6: C2 0.1521, H8 0.1095, O13 0.1412, C16 0.1516
N7: O4 0.1424, O5 0.1169
C10: O1 0.1210, C2 0.1504, O11 0.1334
O11: C10 0.1334, C14 0.1435
O13: C6 0.1412, H17 0.0964
C14: H9 0.1086, O11 0.1435, H18 0.1086, H19 0.1083
C16: H3 0.1089, O4 0.1430, C6 0.1516, H20 0.1088

Double bonds: O1=C10, O5=N7

C6 [C@@H]: H8, O13, C16 clockwise seen from C2

SMILES: COC(=O)C[C@@H](O)CON=O

Atoms in the order of the SMILES: C14, O11, C10, O1, C2, C6, O13, C16, O4, N7, O5


atom x y z
C1 -0.1492 0.1331 -0.3593
H2 -0.2469 -0.0095 -0.5036
C3 -0.0318 0.1966 -0.1429
H4 -0.1535 0.2296 -0.4068
C5 -0.0949 0.1073 -0.2367
C6 -0.1979 0.0088 -0.4097
C7 -0.1698 -0.0834 -0.3145
H8 0.1296 0.1139 0.2210
C9 0.1509 -0.2356 0.4025
H10 0.2052 -0.3005 0.3341
C11 0.1519 -0.0955 0.3500
C12 0.0869 0.0320 0.1653
H13 -0.0289 0.2990 -0.1775
O14 0.1969 0.0007 0.4059
H15 -0.1868 -0.1892 -0.3069
C16 0.0300 0.0418 0.0447
H17 -0.0100 -0.0464 -0.0027
H18 0.1969 -0.2375 0.5005
O19 0.0934 -0.0910 0.2271
C20 0.0220 0.1698 -0.0220
O21 -0.1072 -0.0258 -0.2085
H22 0.0485 -0.2718 0.4079
H23 0.0645 0.2537 0.0319

Bonds of each atom but hydrogen, with their lengths:
C1: H4 0.1076, C5 0.1365, C6 0.1427
C3: C5 0.1441, H13 0.1081, C20 0.1350
C5: C1 0.1365, C3 0.1441, O21 0.1366
C6: C1 0.1427, H2 0.1075, C7 0.1355
C7: C6 0.1355, H15 0.1074, O21 0.1359
C9: H10 0.1088, C11 0.1496, H18 0.1083, H22 0.1087
C11: C9 0.1496, O14 0.1200, O19 0.1362
C12: H8 0.1079, C16 0.1337, O19 0.1378
O14: C11 0.1200
C16: C12 0.1337, H17 0.1078, C20 0.1446
O19: C11 0.1362, C12 0.1378
C20: C3 0.1350, C16 0.1446, H23 0.1084
O21: C5 0.1366, C7 0.1359

Double bonds: C3=C20, C11=O14, C12=C16
Aromatic bonds: C1:C5, C1:C6, C5:O21, C6:C7, C7:O21

C12=C16 E: O19 and C20 on opposite sides
C20=C3 Z: C16 and C5 on the same side

SMILES: CC(=O)O/C=C/C=C\c1ccco1

Atoms in the order of the SMILES: C9, C11, O14, O19, C12, C16, C20, C3, C5, C1, C6, C7, O21


atom x y z
O1 0.0893 0.0973 0.0429
H2 -0.2274 0.3339 0.0032
H3 -0.0799 0.2722 0.0815
C4 -0.1302 0.0214 0.0043
H5 -0.0772 -0.1919 0.1286
C6 -0.1815 0.2479 0.0511
H7 0.0063 -0.0334 -0.2351
O8 -0.1836 0.1427 -0.0440
H9 0.0765 -0.1274 0.1911
N10 0.0588 -0.1327 -0.0213
H11 0.2650 -0.1055 0.0258
H12 0.2251 -0.1089 -0.1472
C13 0.2006 -0.1514 -0.0504
H14 -0.2400 0.2209 0.1394
H15 0.1681 0.1197 -0.0076
C16 0.0165 0.0052 -0.0376
H17 -0.1874 -0.0599 -0.0406
H18 0.0692 -0.2876 0.1160
C19 0.0300 -0.1863 0.1111
H20 0.2216 -0.2581 -0.0527
H21 -0.1395 0.0166 0.1128
H22 -0.0188 0.1234 -0.1955
N23 0.0385 0.0421 -0.1758

Bonds of each atom but hydrogen, with their lengths:
O1: H15 0.0962, C16 0.1423
C4: O8 0.1411, C16 0.1534, H17 0.1091, H21 0.1090
C6: H2 0.1086, H3 0.1088, O8 0.1418, H14 0.1093
O8: C4 0.1411, C6 0.1418
N10: C13 0.1460, C16 0.1452, C19 0.1457
C13: N10 0.1460, H11 0.1098, H12 0.1085, H20 0.1088
C16: O1 0.1423, C4 0.1534, N10 0.1452, N23 0.1447
C19: H5 0.1088, H9 0.1097, N10 0.1457, H18 0.1087
N23: H7 0.1013, C16 0.1447, H22 0.1014

SMILES: COC[C@@](N)(O)N(C)C

Atoms in the order of the SMILES: C6, O8, C4, C16, N23, O1, N10, C19, C13


atom x y z
C1 0.1835 -0.0780 0.0305
O2 -0.0641 0.1678 0.1627
C3 0.1588 -0.2038 -0.0474
O4 0.1159 -0.2067 -0.1604
O5 -0.1075 -0.0753 0.1388
H6 0.1372 -0.0900 0.1286
H7 -0.0372 0.1490 -0.1188
H8 0.1657 0.1354 0.0200
H9 -0.2749 0.1893 -0.0194
C10 0.1370 0.0489 -0.0397
S11 -0.1080 0.0571 0.0826
C12 -0.0130 0.0560 -0.0674
H13 0.2913 -0.0732 0.0486
H14 -0.3345 0.0886 0.1155
H15 0.1838 -0.2977 0.0050
H16 0.1872 0.0569 -0.1360
C17 -0.2720 0.0909 0.0265
H18 -0.3027 0.0133 -0.0429
H19 -0.0471 -0.0286 -0.1269

Bonds of each atom but hydrogen, with their lengths:
C1: C3 0.1500, H6 0.1091, C10 0.1523, H13 0.1094
O2: S11 0.1435
C3: C1 0.1500, O4 0.1209, H15 0.1104
O4: C3 0.1209
O5: S11 0.1438
C10: C1 0.1523, H8 0.1089, C12 0.1527, H16 0.1089
S11: O2 0.1435, O5 0.1438, C12 0.1776, C17 0.1766
C12: H7 0.1090, C10 0.1527, S11 0.1776, H19 0.1089
C17: H9 0.1086, S11 0.1766, H14 0.1088, H18 0.1085

Double bonds: O2=S11, C3=O4, O5=S11

SMILES: CS(=O)(=O)CCCC=O

Atoms in the order of the SMILES: C17, S11, O5, O2, C12, C10, C1, C3, O4


atom x y z
H1 -0.2806 0.1442 -0.0109
F2 0.3054 -0.0062 0.3205
H3 -0.2047 -0.0901 -0.0328
H4 -0.0230 -0.2455 -0.1151
H5 0.0304 -0.2284 -0.2819
C6 -0.1492 -0.0107 -0.0830
C7 -0.0645 0.0273 0.1355
H8 0.0583 0.1648 0.2411
H9 -0.1671 -0.0994 -0.2736
F10 0.3899 0.0183 0.1238
C11 0.2915 0.0554 0.2028
C12 0.0157 -0.1741 -0.1888
O13 -0.0386 0.0247 0.0051
C14 -0.2377 0.1100 -0.1047
C15 0.0587 0.0583 0.2174
H16 -0.0374 0.0193 -0.2638
H17 0.1346 -0.0741 -0.0722
H18 -0.3190 0.0835 -0.1723
O19 -0.1718 0.0101 0.1866
O20 0.1754 0.0247 0.1426
F21 0.3026 0.1865 0.2266
C22 -0.0859 -0.0625 -0.2105
H23 -0.1803 0.1907 -0.1499
O24 0.1438 -0.1272 -0.1518
H25 0.0536 0.0005 0.3094

Bonds of each atom but hydrogen, with their lengths:
F2: C11 0.1336
C6: H3 0.1091, O13 0.1458, C14 0.1512, C22 0.1515
C7: O13 0.1330, C15 0.1512, O19 0.1201
F10: C11 0.1315
C11: F2 0.1336, F10 0.1315, O20 0.1343, F21 0.1337
C12: H4 0.1097, H5 0.1088, C22 0.1525, O24 0.1413
O13: C6 0.1458, C7 0.1330
C14: H1 0.1087, C6 0.1512, H18 0.1090, H23 0.1089
C15: C7 0.1512, H8 0.1091, O20 0.1426, H25 0.1088
O19: C7 0.1201
O20: C11 0.1343, C15 0.1426
F21: C11 0.1337
C22: C6 0.1515, H9 0.1093, C12 0.1525, H16 0.1090
O24: C12 0.1413, H17 0.0961

Double bond: C7=O19

C6 [C@@H]: H3, C22, O13 clockwise seen from C14

SMILES: C[C@@H](CCO)OC(=O)COC(F)(F)F

Atoms in the order of the SMILES: C14, C6, C22, C12, O24, O13, C7, O19, C15, O20, C11, F10, F2, F21


atom x y z
C1 -0.0591 0.0175 -0.1514
H2 -0.2082 -0.2007 -0.1867
C3 -0.0328 0.0169 -0.0020
H4 -0.1574 0.1278 0.2944
C5 0.0306 0.1202 -0.2211
C6 -0.1193 0.0791 0.0881
F7 -0.1076 0.1453 -0.4145
H8 0.0472 0.0173 -0.4099
C9 0.0230 0.1160 -0.3717
O10 -0.1949 0.0472 -0.1703
H11 0.0880 0.1909 -0.4165
C12 0.1603 -0.0358 0.4576
H13 0.2015 -0.0925 0.2178
H14 -0.2091 0.1260 0.0512
H15 0.1341 0.1007 -0.1929
H16 -0.0665 -0.3030 -0.2196
H17 0.0040 0.2193 -0.1842
C18 0.0822 -0.0437 0.0470
O19 0.0433 0.0249 0.4064
H20 0.2501 0.0102 0.4159
C21 -0.0911 0.0801 0.2237
C22 0.0246 0.0186 0.2719
H23 0.1493 -0.0934 -0.0218
C24 -0.1027 -0.2163 -0.1652
H25 -0.2060 0.0728 -0.2625
H26 0.1617 -0.1429 0.4370
O27 -0.0248 -0.1064 -0.2102
H28 0.1579 -0.0196 0.5648
H29 -0.0900 -0.2327 -0.0581
C30 0.1118 -0.0438 0.1831

Bonds of each atom but hydrogen, with their lengths:
C1: C3 0.1517, C5 0.1531, O10 0.1403, O27 0.1414
C3: C1 0.1517, C6 0.1395, C18 0.1389
C5: C1 0.1531, C9 0.1509, H15 0.1090, H17 0.1090
C6: C3 0.1395, H14 0.1078, C21 0.1385
F7: C9 0.1405
C9: C5 0.1509, F7 0.1405, H8 0.1086, H11 0.1088
O10: C1 0.1403, H25 0.0963
C12: O19 0.1414, H20 0.1092, H26 0.1091, H28 0.1084
C18: C3 0.1389, H23 0.1082, C30 0.1393
O19: C12 0.1414, C22 0.1359
C21: H4 0.1080, C6 0.1385, C22 0.1396
C22: O19 0.1359, C21 0.1396, C30 0.1392
C24: H2 0.1088, H16 0.1086, O27 0.1420, H29 0.1091
O27: C1 0.1414, C24 0.1420
C30: H13 0.1078, C18 0.1393, C22 0.1392

Aromatic bonds: C3:C6, C3:C18, C6:C21, C18:C30, C21:C22, C22:C30

SMILES: COc1ccc([C@@](O)(CCF)OC)cc1

Atoms in the order of the SMILES: C12, O19, C22, C30, C18, C3, C1, O10, C5, C9, F7, O27, C24, C6, C21